Bond dissociation enthalpies (calculated, gas phase, 298.15 K, from a machine-learned potential, ±2 kJ/mol)

**NCc1cncc(O)c1**

bond	radicals formed	bond dissociation enthalpy (kJ/mol)
C-N	amino radical, [NH2] + [CH2]c1cncc(O)c1	308
C-H	N[CH]c1cncc(O)c1 + hydrogen atom, [H]	333
O-H	NCc1cncc([O])c1 + hydrogen atom, [H]	368
C-C	[CH2]N + Oc1c[c]cnc1	401
N-H	[NH]Cc1cncc(O)c1 + hydrogen atom, [H]	419
C-H	NCc1cn[c]c(O)c1 + hydrogen atom, [H]	444
C-H	NCc1[c]ncc(O)c1 + hydrogen atom, [H]	451
C-O	NCc1c[c]cnc1 + hydroxyl radical, [OH]	464
C-H	NCc1[c]c(O)cnc1 + hydrogen atom, [H]	474

**Nc1cncc(-c2ccccc2)c1**

bond	radicals formed	bond dissociation enthalpy (kJ/mol)
N-H	[NH]c1cncc(-c2ccccc2)c1 + hydrogen atom, [H]	382
C-N	amino radical, [NH2] + [c]1cncc(-c2ccccc2)c1	436
C-H	Nc1[c]ncc(-c2ccccc2)c1 + hydrogen atom, [H]	446
C-H	Nc1cn[c]c(-c2ccccc2)c1 + hydrogen atom, [H]	450
C-H	Nc1cncc(-c2[c]cccc2)c1 + hydrogen atom, [H]	471
C-H	Nc1cncc(-c2c[c]ccc2)c1 + hydrogen atom, [H]	471
C-H	Nc1[c]c(-c2ccccc2)cnc1 + hydrogen atom, [H]	471
C-H	Nc1cncc(-c2cc[c]cc2)c1 + hydrogen atom, [H]	473
C-C	Nc1c[c]cnc1 + phenyl radical, [c]1ccccc1	494

**Nc1cncc(Br)c1**

bond	radicals formed	bond dissociation enthalpy (kJ/mol)
C-Br	Nc1c[c]cnc1 + bromine atom, [Br]	342
N-H	[NH]c1cncc(Br)c1 + hydrogen atom, [H]	385
C-N	amino radical, [NH2] + Brc1c[c]cnc1	437
C-H	Nc1[c]ncc(Br)c1 + hydrogen atom, [H]	448
C-H	Nc1cn[c]c(Br)c1 + hydrogen atom, [H]	459
C-H	Nc1[c]c(Br)cnc1 + hydrogen atom, [H]	477

**Nc1cncc(C(=O)O)c1**

bond	radicals formed	bond dissociation enthalpy (kJ/mol)
N-H	[NH]c1cncc(C(=O)O)c1 + hydrogen atom, [H]	388
C-N	amino radical, [NH2] + O=C(O)c1c[c]cnc1	440
C-C	Nc1c[c]cnc1 + O=[C]O	446
C-H	Nc1[c]ncc(C(=O)O)c1 + hydrogen atom, [H]	446
C-H	Nc1cn[c]c(C(=O)O)c1 + hydrogen atom, [H]	458
C-O	Nc1cncc([C]=O)c1 + hydroxyl radical, [OH]	459
O-H	Nc1cncc(C([O])=O)c1 + hydrogen atom, [H]	461
C-H	Nc1[c]c(C(=O)O)cnc1 + hydrogen atom, [H]	478

**Nc1cncc(C(F)(F)F)c1**

bond	radicals formed	bond dissociation enthalpy (kJ/mol)
N-H	[NH]c1cncc(C(F)(F)F)c1 + hydrogen atom, [H]	388
C-N	amino radical, [NH2] + FC(F)(F)c1c[c]cnc1	441
C-H	Nc1[c]ncc(C(F)(F)F)c1 + hydrogen atom, [H]	446
C-H	Nc1cn[c]c(C(F)(F)F)c1 + hydrogen atom, [H]	457
C-C	Nc1c[c]cnc1 + F[C](F)F	459
C-H	Nc1[c]c(C(F)(F)F)cnc1 + hydrogen atom, [H]	478
C-F	Nc1cncc([C](F)F)c1 + fluorine atom, [F]	498

**Nc1cncc(C=O)c1**

bond	radicals formed	bond dissociation enthalpy (kJ/mol)
C-H	Nc1cncc([C]=O)c1 + hydrogen atom, [H]	382
N-H	[NH]c1cncc(C=O)c1 + hydrogen atom, [H]	390
C-C	Nc1c[c]cnc1 + formyl radical, [CH]=O	414
C-N	amino radical, [NH2] + O=Cc1c[c]cnc1	440
C-H	Nc1[c]ncc(C=O)c1 + hydrogen atom, [H]	446
C-H	Nc1cn[c]c(C=O)c1 + hydrogen atom, [H]	454
C-H	Nc1[c]c(C=O)cnc1 + hydrogen atom, [H]	481

**Nc1cncc(F)c1**

bond	radicals formed	bond dissociation enthalpy (kJ/mol)
N-H	[NH]c1cncc(F)c1 + hydrogen atom, [H]	384
C-N	amino radical, [NH2] + Fc1c[c]cnc1	437
C-H	Nc1[c]ncc(F)c1 + hydrogen atom, [H]	449
C-H	Nc1cn[c]c(F)c1 + hydrogen atom, [H]	457
C-H	Nc1[c]c(F)cnc1 + hydrogen atom, [H]	483
C-F	Nc1c[c]cnc1 + fluorine atom, [F]	525

**Nc1cncc(N)c1**

bond	radicals formed	bond dissociation enthalpy (kJ/mol)
N-H	[NH]c1cncc(N)c1 + hydrogen atom, [H]	380
C-N	amino radical, [NH2] + Nc1c[c]cnc1	435
C-H	Nc1[c]ncc(N)c1 + hydrogen atom, [H]	449
C-H	Nc1[c]c(N)cnc1 + hydrogen atom, [H]	474